Relaxed molecules, calculated positions (Å). Atoms in the order of the SMILES, hydrogens last

atom x y z
F1 -0.565 -1.385 -2.168
C2 -0.778 -0.546 -1.067
C3 -0.657 0.891 -1.521
Si4 -0.960 2.147 -0.158
C5 0.173 -0.899 0.015
C6 0.011 -1.524 1.209
C7 1.295 -1.528 1.838
C8 2.133 -0.907 0.974
O9 1.469 -0.512 -0.143
H10 -1.785 -0.762 -0.708
H11 0.344 1.048 -1.926
H12 -1.369 1.063 -2.331
H13 -2.284 1.913 0.456
H14 0.075 2.046 0.889
H15 -0.934 3.501 -0.741
H16 -0.911 -1.931 1.588
H17 1.557 -1.937 2.798
H18 3.183 -0.680 1.000

SMILES: F[C@H](C[SiH3])c1ccco1

---

atom x y z
O1 4.113 -2.988 3.551
C2 3.797 -1.670 3.567
C3 2.889 -1.065 2.786
C4 2.634 0.354 2.892
C5 1.755 1.072 2.156
C6 0.899 0.552 1.118
C7 0.050 1.328 0.415
C8 -0.848 0.885 -0.649
C9 -1.100 -0.465 -0.924
C10 -1.952 -0.837 -1.952
C11 -2.573 0.139 -2.726
C12 -3.525 -0.244 -3.816
F13 -3.369 -1.514 -4.202
F14 -3.373 0.525 -4.902
F15 -4.804 -0.109 -3.430
C16 -2.348 1.485 -2.462
C17 -1.494 1.849 -1.431
H18 3.578 -3.431 2.888
H19 4.377 -1.134 4.303
H20 2.338 -1.657 2.065
H21 3.212 0.883 3.640
H22 1.676 2.133 2.356
H23 0.957 -0.506 0.894
H24 0.026 2.390 0.636
H25 -0.637 -1.234 -0.323
H26 -2.136 -1.881 -2.154
H27 -2.831 2.242 -3.063
H28 -1.316 2.897 -1.231

SMILES: O/C=C/C=C\C=C\c1ccc(C(F)(F)F)cc1

---

atom x y z
C1 0.246 0.711 1.737
O2 0.567 0.570 0.360
C3 -0.251 -0.299 -0.317
C4 0.426 -0.759 -1.587
Cl5 1.760 -1.873 -1.224
N6 -1.577 0.293 -0.764
O7 -1.726 1.436 -0.427
H8 -0.737 1.161 1.872
H9 1.001 1.363 2.164
H10 0.282 -0.260 2.234
H11 -0.551 -1.163 0.289
H12 -0.281 -1.281 -2.224
H13 0.841 0.098 -2.110

SMILES: CO[C@H](CCl)N=O

---

atom x y z
C1 1.029 -2.408 1.714
C2 2.023 -1.522 1.692
C3 2.418 -0.682 0.506
C4 1.767 -1.095 -0.778
C5 0.682 -0.541 -1.337
C6 -0.076 0.567 -0.773
N7 -1.105 1.023 -1.374
C8 -1.822 2.105 -0.728
C9 -3.249 1.674 -0.429
H10 0.804 -2.964 2.613
H11 0.417 -2.594 0.842
H12 2.608 -1.363 2.591
H13 2.211 0.366 0.734
H14 3.503 -0.746 0.387
H15 2.213 -1.946 -1.279
H16 0.298 -0.929 -2.271
H17 0.250 0.986 0.185
H18 -1.320 2.432 0.192
H19 -1.836 2.949 -1.420
H20 -3.739 1.344 -1.343
H21 -3.256 0.846 0.279
H22 -3.818 2.498 -0.002

SMILES: C=CC/C=C\C=N\CC